## Heats of reaction (calculated, gas phase, 298.15 K, ±0.5 kcal/mol)

reaction: type; heat of reaction (kcal/mol); Gibbs energy of reaction (kcal/mol); log10 K
- CC(=O)NCC(=O)O -> CNC(C)=O + O=C=O: loss of carbon dioxide; -5.4; -16.6; 12.2
- C=CN1CCC(F)CC1 + Br -> CC(Br)N1CCC(F)CC1: addition of hydrogen bromide to the C=C bond; -20.5; -9.8; 7.2
- NCc1cnc(CN)o1 + C -> CN + Cc1cnc(CN)o1: exchange of groups with methane; 3.6; 1.7; -1.2
- CCC(=N)CC1CO1 + ClCl -> N=C(CCCl)CC1CO1 + Cl: chlorination of a saturated carbon; -28.5; -28.0; 20.5
- COC(=O)c1ccns1 + O[N+](=O)[O-] -> COC(=O)c1cc([N+](=O)[O-])ns1 + O: nitration of the aromatic ring with nitric acid; -24.7; -23.3; 17.1
- C#CCCC(O)CN + [H][H] -> C=CCCC(O)CN: hydrogenation of the C#C bond to C=C; -39.2; -30.3; 22.2
- C=CC(C)CCCO -> C=CCC(C)C=C + O: loss of water; 8.2; -3.2; 2.4
- COCCN=C=S + C -> CCOC + CN=C=S: exchange of groups with methane; 4.0; 1.6; -1.1
- CN(C)C=CCBr + N -> CN(C)C=CCN + Br: exchange of bromine for amino; 6.9; 7.6; -5.6
- c1nc(C2CC2)cs1 + ClCl -> Clc1nc(C2CC2)cs1 + Cl: chlorination of the aromatic ring; -26.8; -26.3; 19.3
- CSC(C)N + C -> CC + CSCN: exchange of groups with methane; 5.8; 4.8; -3.5
- C=CN1CC1C1CO1 + O -> OCCN1CC1C1CO1: addition of water to the C=C bond; -10.7; 1.7; -1.2